**Calculated bond lengths and angles (gas phase, atoms numbered as in the SMILES, hydrogens last)**

CP(C)[C@H](C[C@]1(Br)S[C@H]1C(=O)[C@H]1CCC[C@H]1NO)S(N)(=O)=O

bond: length (Å)
C1-P2: 1.831
P2-C3: 1.834
P2-C4: 1.876
C4-C5: 1.534
C5-C6: 1.516
C6-Br7: 1.933
C6-S8: 1.798
S8-C9: 1.815
C9-C10: 1.513
C10=O11: 1.217
C10-C12: 1.504
C12-C13: 1.533
C13-C14: 1.547
C14-C15: 1.538
C15-C16: 1.526
C16-N17: 1.456
N17-O18: 1.439
C4-S19: 1.793
S19-N20: 1.624
S19=O21: 1.431
S19=O22: 1.434
C9-C6: 1.491
C16-C12: 1.545

angle: value (degrees)
C1-P2-C3: 101.0
C1-P2-C4: 103.1
C3-P2-C4: 103.0
P2-C4-C5: 106.4
P2-C4-S19: 116.0
C5-C4-S19: 111.9
C4-C5-C6: 119.2
C5-C6-Br7: 113.0
C5-C6-S8: 115.2
C5-C6-C9: 122.2
Br7-C6-S8: 115.8
Br7-C6-C9: 116.5
S8-C6-C9: 66.2
C6-S8-C9: 48.7

CP(C)[C@H](C[C@]1(Br)S[C@H]1C(=O)[C@H]1CCC[C@@H]1NO)S(N)(=O)=O

bond: length (Å)
C1-P2: 1.833
P2-C3: 1.836
P2-C4: 1.870
C4-C5: 1.543
C5-C6: 1.516
C6-Br7: 1.935
C6-S8: 1.786
S8-C9: 1.811
C9-C10: 1.513
C10=O11: 1.207
C10-C12: 1.513
C12-C13: 1.544
C13-C14: 1.534
C14-C15: 1.523
C15-C16: 1.528
C16-N17: 1.461
N17-O18: 1.443
C4-S19: 1.783
S19-N20: 1.637
S19=O21: 1.430
S19=O22: 1.444
C9-C6: 1.493
C16-C12: 1.551

angle: value (degrees)
C1-P2-C3: 98.9
C1-P2-C4: 105.5
C3-P2-C4: 102.4
P2-C4-C5: 108.2
P2-C4-S19: 118.5
C5-C4-S19: 110.1
C4-C5-C6: 115.5
C5-C6-Br7: 111.3
C5-C6-S8: 116.3
C5-C6-C9: 121.2
Br7-C6-S8: 117.0
Br7-C6-C9: 118.0
S8-C6-C9: 66.3
C6-S8-C9: 49.1

CP(C)[C@H](C[C@]1(Br)S[C@@H]1C(=O)[C@H]1CCC[C@H]1NO)S(N)(=O)=O

bond: length (Å)
C1-P2: 1.838
P2-C3: 1.834
P2-C4: 1.882
C4-C5: 1.529
C5-C6: 1.521
C6-Br7: 1.944
C6-S8: 1.789
S8-C9: 1.821
C9-C10: 1.511
C10=O11: 1.212
C10-C12: 1.517
C12-C13: 1.543
C13-C14: 1.526
C14-C15: 1.523
C15-C16: 1.527
C16-N17: 1.465
N17-O18: 1.441
C4-S19: 1.780
S19-N20: 1.614
S19=O21: 1.432
S19=O22: 1.437
C9-C6: 1.491
C16-C12: 1.565

angle: value (degrees)
C1-P2-C3: 98.1
C1-P2-C4: 100.5
C3-P2-C4: 99.0
P2-C4-C5: 113.7
P2-C4-S19: 107.3
C5-C4-S19: 112.7
C4-C5-C6: 116.9
C5-C6-Br7: 112.5
C5-C6-S8: 116.9
C5-C6-C9: 125.1
Br7-C6-S8: 114.6
Br7-C6-C9: 113.6
S8-C6-C9: 66.7
C6-S8-C9: 48.8

CP(C)[C@H](C[C@H]1CCCC[C@]1(OC(N)=O)[Si](C)(C)C)c1nncs1

bond: length (Å)
C1-P2: 1.831
P2-C3: 1.838
P2-C4: 1.880
C4-C5: 1.535
C5-C6: 1.532
C6-C7: 1.532
C7-C8: 1.523
C8-C9: 1.520
C9-C10: 1.523
C10-C11: 1.533
C11-O12: 1.471
O12-C13: 1.335
C13-N14: 1.362
C13=O15: 1.211
C11-Si16: 1.941
Si16-C17: 1.881
Si16-C18: 1.871
Si16-C19: 1.867
C4-C20: 1.490
C20:N21: 1.305
N21:N22: 1.370
N22:C23: 1.298
C23:S24: 1.716
C11-C6: 1.545
S24:C20: 1.735

angle: value (degrees)
C1-P2-C3: 99.3
C1-P2-C4: 100.1
C3-P2-C4: 102.1
P2-C4-C5: 111.8
P2-C4-C20: 113.4
C5-C4-C20: 111.4
C4-C5-C6: 115.7
C5-C6-C7: 111.2
C5-C6-C11: 111.0
C7-C6-C11: 112.0
C6-C7-C8: 112.5
C7-C8-C9: 110.8
C8-C9-C10: 110.4
C9-C10-C11: 113.4

CP(C)[C@H](CCC1CCCCC1)c1ccccc1

bond: length (Å)
C1-P2: 1.837
P2-C3: 1.835
P2-C4: 1.876
C4-C5: 1.536
C5-C6: 1.524
C6-C7: 1.531
C7-C8: 1.533
C8-C9: 1.528
C9-C10: 1.526
C10-C11: 1.526
C11-C12: 1.526
C4-C13: 1.503
C13:C14: 1.398
C14:C15: 1.390
C15:C16: 1.390
C16:C17: 1.390
C17:C18: 1.391
C12-C7: 1.532
C18:C13: 1.398

angle: value (degrees)
C1-P2-C3: 98.8
C1-P2-C4: 102.0
C3-P2-C4: 101.3
P2-C4-C5: 109.7
P2-C4-C13: 114.4
C5-C4-C13: 113.2
C4-C5-C6: 113.5
C5-C6-C7: 113.8
C6-C7-C8: 111.0
C6-C7-C12: 113.4
C8-C7-C12: 109.2
C7-C8-C9: 112.5
C8-C9-C10: 111.2
C9-C10-C11: 111.2

CP(C)[C@H](CCc1nnno1)[C@H]1CC[C@](O)(Cl)CN(C=O)[C@H]1S

bond: length (Å)
C1-P2: 1.838
P2-C3: 1.843
P2-C4: 1.882
C4-C5: 1.530
C5-C6: 1.540
C6-C7: 1.484
C7:N8: 1.299
N8:N9: 1.379
N9:N10: 1.247
N10:O11: 1.426
C4-C12: 1.547
C12-C13: 1.535
C13-C14: 1.525
C14-C15: 1.521
C15-O16: 1.377
C15-Cl17: 1.835
C15-C18: 1.528
C18-N19: 1.449
N19-C20: 1.362
C20=O21: 1.216
N19-C22: 1.457
C22-S23: 1.837
O11:C7: 1.325
C22-C12: 1.531

angle: value (degrees)
C1-P2-C3: 97.9
C1-P2-C4: 104.2
C3-P2-C4: 97.7
P2-C4-C5: 113.9
P2-C4-C12: 115.2
C5-C4-C12: 114.5
C4-C5-C6: 114.9
C5-C6-C7: 115.0
C6-C7-N8: 127.9
C6-C7-O11: 119.4
N8-C7-O11: 112.7
C7-N8-N9: 104.1
N8-N9-N10: 112.3
N9-N10-O11: 106.9